Proton affinities (computed, isolated molecules, 298.15 K, ±2 kJ/mol):

CN(C)c1cc(C2CC2)cc(C(=O)O)n1

ion formed,atom,proton affinity (kJ/mol)
CN(C)c1cc(C2CC2)cc(C(=O)O)[nH+]1,N,980.0
C[NH+](C)c1cc(C2CC2)cc(C(=O)O)n1,N,918.3
CN(C)c1cc(C2CC2)cc(C(O)=[OH+])n1,O,892.7

CN(C)c1cc(C2CC2)cc(F)n1

ion formed,atom,proton affinity (kJ/mol)
CN(C)c1cc(C2CC2)cc(F)[nH+]1,N,952.7
C[NH+](C)c1cc(C2CC2)cc(F)n1,N,926.9